Tautomeric equilibria, computed (gas phase, 298.15 K, from a machine-learned potential, ±0.4 kcal/mol):

| tautomer A | tautomer B | ΔH (A to B) (kcal/mol) | ΔG (A to B) (kcal/mol) |
| --- | --- | --- | --- |
| CP(C)C1COC(=O)C1 | CP(C)C1C=C(O)OC1 | 23.7 | 23.7 |